# Calculated bonds broken and formed (gas phase, 298.15 K, bond dissociation enthalpies in kJ/mol, from a machine-learned potential, ±1.8 kJ/mol)

ClC1CS1 + OO (hydrogen peroxide) -> O (water) + OC1SC1Cl
Broken: H-C in ClC1CS1 416.0, O-O in OO (hydrogen peroxide) 209.5
Formed: H-O in O (water) 496.4, C-O in OC1SC1Cl 404.3
ΔH = 625.5 - 900.7 = -275.2 kJ/mol